**Hydrolysis of the C(=O)-N bond with O by substituent (calculated, isolated molecules, 298.15 K, from a machine-learned potential, ±3 kJ/mol)**

| substituent | molecule | product | reaction enthalpy (kJ/mol) |
| --- | --- | --- | --- |
| benzyl | NCCC(=O)NCCc1ccccc1 | NCCC(=O)O + NCCc1ccccc1 | 35.3 |
| H | CNC(=O)CCN | CN + NCCC(=O)O | 29.3 |
| methoxycarbonyl | COC(=O)CNC(=O)CCN | COC(=O)CN + NCCC(=O)O | 28.8 |
| hydroxy | NCCC(=O)NCO | NCCC(=O)O + NCO | 28.5 |
| hydroxymethyl | NCCC(=O)NCCO | NCCC(=O)O + NCCO | 24.7 |
| tert-butyl | CC(C)(C)CNC(=O)CCN | CC(C)(C)CN + NCCC(=O)O | 33.7 |
| aminomethyl | NCCNC(=O)CCN | NCCC(=O)O + NCCN | 28.6 |
| dimethylamino | CN(C)CNC(=O)CCN | CN(C)CN + NCCC(=O)O | 28.8 |
| methylthio | CSCNC(=O)CCN | CSCN + NCCC(=O)O | 27.2 |
| trifluoromethyl | NCCC(=O)NCC(F)(F)F | NCC(F)(F)F + NCCC(=O)O | 21.7 |
| propynyl | CC#CCNC(=O)CCN | CC#CCN + NCCC(=O)O | 23.3 |
| chloro | NCCC(=O)NCCl | NCCC(=O)O + NCCl | 12.7 |
| cyano | N#CCNC(=O)CCN | N#CCN + NCCC(=O)O | 21.7 |
| isopropyl | CC(C)CNC(=O)CCN | CC(C)CN + NCCC(=O)O | 32.4 |
| ethynyl | C#CCNC(=O)CCN | C#CCN + NCCC(=O)O | 22.8 |
| cyclopropyl | NCCC(=O)NCC1CC1 | NCC1CC1 + NCCC(=O)O | 29.3 |
| nitro | NCCC(=O)NC[N+](=O)[O-] | NCCC(=O)O + NC[N+](=O)[O-] | 26.9 |
| carboxy | NCCC(=O)NCC(=O)O | NCC(=O)O + NCCC(=O)O | 28.8 |
| acetyl | CC(=O)CNC(=O)CCN | CC(=O)CN + NCCC(=O)O | 31.1 |
| mercapto | NCCC(=O)NCS | NCCC(=O)O + NCS | 27.2 |
| bromo | NCCC(=O)NCBr | NCBr + NCCC(=O)O | 13.5 |
| ethyl | CCCNC(=O)CCN | CCCN + NCCC(=O)O | 30.4 |
| methylsulfonyl | CS(=O)(=O)CNC(=O)CCN | CS(=O)(=O)CN + NCCC(=O)O | 30.9 |
| amino | NCCC(=O)NCN | NCCC(=O)O + NCN | 30.0 |
| phenyl | NCCC(=O)NCc1ccccc1 | NCCC(=O)O + NCc1ccccc1 | 30.9 |
| methoxy | COCNC(=O)CCN | COCN + NCCC(=O)O | 20.6 |
| formyl | NCCC(=O)NCC=O | NCC=O + NCCC(=O)O | 26.5 |
| fluoro | NCCC(=O)NCF | NCCC(=O)O + NCF | 9.7 |
| vinyl | C=CCNC(=O)CCN | C=CCN + NCCC(=O)O | 26.9 |
| acetoxy | CC(=O)OCNC(=O)CCN | CC(=O)OCN + NCCC(=O)O | 22.7 |
| methyl | CCNC(=O)CCN | CCN + NCCC(=O)O | 29.5 |